## Calculated reaction energies (isolated molecules, 298.15 K, from a machine-learned potential, ±0.04 eV)

reaction: type, ΔH (eV)
CC(C)c1cc(S(C)(=O)=O)cnc1Cl + O[N+](=O)[O-] -> CC(C)c1c(Cl)ncc(S(C)(=O)=O)c1[N+](=O)[O-] + O: nitration of the aromatic ring with nitric acid, -0.792
CC(C)c1cc(S(C)(=O)=O)cnc1Cl + C -> CCC + Cc1cc(S(C)(=O)=O)cnc1Cl: exchange of groups with methane, 0.145
CC(C)c1cc(S(C)(=O)=O)cnc1Cl + O[N+](=O)[O-] -> CC(C)c1cc(S(C)(=O)=O)c([N+](=O)[O-])nc1Cl + O: nitration of the aromatic ring with nitric acid, -0.958
CC(C)c1cc(S(C)(=O)=O)cnc1Cl + ClCl -> CC(C)c1cc(S(=O)(=O)CCl)cnc1Cl + Cl: chlorination of a saturated carbon, -0.985
CC(C)c1cc(S(C)(=O)=O)cnc1Cl + ClCl -> CC(CCl)c1cc(S(C)(=O)=O)cnc1Cl + Cl: chlorination of a saturated carbon, -1.249
CC(C)c1cc(S(C)(=O)=O)cnc1Cl + ClCl -> CC(C)c1c(Cl)ncc(S(C)(=O)=O)c1Cl + Cl: chlorination of the aromatic ring, -0.929
CC(C)c1cc(S(C)(=O)=O)cnc1Cl + ClCl -> CC(C)c1cc(S(C)(=O)=O)c(Cl)nc1Cl + Cl: chlorination of the aromatic ring, -1.158